## Bond lengths and angles of CO[C@H]1C[C@H](C(C)(C)C)CO1, computed (isolated molecules, atoms numbered as in the SMILES, hydrogens last)

bond	length (Å)
C1-O2	1.415
O2-C3	1.403
C3-C4	1.512
C4-C5	1.532
C5-C6	1.538
C6-C7	1.529
C6-C8	1.528
C6-C9	1.528
C5-C10	1.538
C10-O11	1.434
O11-C3	1.406
C1-H12	1.086
C1-H13	1.090
C1-H14	1.094
C3-H15	1.093
C4-H16	1.086
C4-H17	1.090
C5-H18	1.092
C7-H19	1.091
C7-H20	1.091
C7-H21	1.091
C8-H22	1.091
C8-H23	1.089
C8-H24	1.090
C9-H25	1.091
C9-H26	1.090
C9-H27	1.091
C10-H28	1.090
C10-H29	1.090

angle	value (degrees)
C1-O2-C3	112.4
O2-C3-C4	107.9
O2-C3-O11	112.3
C4-C3-O11	105.1
C3-C4-C5	101.7
C4-C5-C6	116.8
C4-C5-C10	102.4
C6-C5-C10	115.2
C5-C6-C7	108.3
C5-C6-C8	112.9
C5-C6-C9	108.8
C7-C6-C8	109.2
C7-C6-C9	108.7
C8-C6-C9	108.8